Computed bond lengths and angles of C/C=C\CC(C)(C)C (isolated molecules, atoms numbered as in the SMILES, hydrogens last)

bond: length (Å)
C1-C2: 1.496
C2=C3: 1.337
C3-C4: 1.499
C4-C5: 1.543
C5-C6: 1.526
C5-C7: 1.527
C5-C8: 1.526

angle: value (degrees)
C1-C2-C3: 127.0
C2-C3-C4: 126.9
C3-C4-C5: 114.7
C4-C5-C6: 108.2
C4-C5-C7: 110.5
C4-C5-C8: 110.1
C6-C5-C7: 109.3
C6-C5-C8: 109.2
C7-C5-C8: 109.6